# Tautomeric equilibria, computed (isolated molecules, 298.15 K, from a machine-learned potential, ±0.5 kcal/mol)

| tautomer A | tautomer B | ΔH (A to B) (kcal/mol) | ΔG (A to B) (kcal/mol) |
| --- | --- | --- | --- |
| CC(=O)OCNC(=O)OCO | C=C(O)OCNC(=O)OCO | 27.2 | 28.3 |
| CC(=O)OCNC(=O)OCO | C=C(O)OCN=C(O)OCO | 47.3 | 48.0 |
| CC(=O)OCNC(=O)OCO | CC(=O)OCN=C(O)OCO | 20.8 | 20.9 |
| C=CC(CC(C=C)[N+](=O)[O-])c1ccc(F)cc1 | C=CC(CC(C=C)c1ccc(F)cc1)=[N+]([O-])O | 5.9 | 6.4 |